Calculated reaction enthalpies from bond strengths (gas phase, 298.15 K, bond dissociation enthalpies in kJ/mol, machine-learned potential, ±2 kJ/mol)

CNc1cccs1 + bromine, BrBr → 2-bromothiophene, Brc1cccs1 + CNBr: ΔH 62.9 kJ/mol
  broken: C-N in CNc1cccs1 427.4, Br-Br in bromine, BrBr 192.5
  formed: C-Br in 2-bromothiophene, Brc1cccs1 350.0, N-Br in CNBr 207.0

CNc1ccncn1 + hydrogen fluoride, F → fluoromethane, CF + Nc1ccncn1: ΔH 33.1 kJ/mol
  broken: C-N in CNc1ccncn1 344.2, F-H in hydrogen fluoride, F 570.3
  formed: C-F in fluoromethane, CF 461.5, N-H in Nc1ccncn1 419.9

CNc1ccnnc1 + hydrogen chloride, Cl → CNCl + c1ccnnc1: ΔH 145.8 kJ/mol
  broken: N-C in CNc1ccnnc1 428.9, Cl-H in hydrogen chloride, Cl 431.1
  formed: N-Cl in CNCl 248.8, C-H in c1ccnnc1 465.4